Reaction enthalpies from bond strengths, computed (isolated molecules, 298.15 K, bond dissociation enthalpies in kJ/mol, from a machine-learned potential, ±2 kJ/mol)

C=C(C)CSC(=O)CS(C)=O + hydrogen fluoride, F -> C=C(C)F + CSC(=O)CS(C)=O: ΔH 39 kJ/mol
  broken: C-C in C=C(C)CSC(=O)CS(C)=O 392, F-H in hydrogen fluoride, F 570
  formed: C-F in C=C(C)F 522, C-H in CSC(=O)CS(C)=O 401